**Geometry and vibrations, computed (gas phase, Å, at the energy minimum)**

O=C(O)CNS(=O)(=O)c1cccc(C(=O)O)c1, C9H9NO6S

26
O=C(O)CNS(=O)(=O)c1cccc(C(=O)O)c1 C9H9NO6S
C -0.08 0.63 -0.97
H 1.31 1.02 3.36
H -3.08 2.66 -1.71
C 0.96 -1.56 -1.06
H -2.19 -1.66 -2.31
C 1.00 -0.21 -0.73
H -0.02 1.68 -0.73
O 2.39 1.86 -0.08
S 2.43 0.44 0.08
H 0.79 1.67 1.82
C -1.29 -1.27 -1.87
H -1.94 -0.20 2.84
O -2.26 2.21 -1.49
H -0.23 -3.13 -1.90
C -1.23 0.09 -1.54
O -1.24 0.46 2.79
C -0.19 -2.08 -1.64
O -0.09 -1.36 2.14
C 1.06 0.75 2.33
O -3.46 0.50 -2.29
H 1.83 -2.18 -0.88
O 3.55 -0.35 -0.29
C -2.43 0.92 -1.82
H 2.32 -0.84 1.89
N 2.20 0.15 1.68
C -0.13 -0.19 2.38

Frequencies (harmonic, cm-1): 21, 32, 50, 61, 71, 113, 122, 162, 222, 231, 235, 290, 325, 361, 380, 418, 424, 471, 502, 515, 534, 553, 586, 609, 622, 641, 651, 664, 697, 720, 769, 835, 838, 861, 898, 949, 968, 1015, 1016, 1032, 1097, 1110, 1141, 1148, 1182, 1185, 1200, 1227, 1249, 1311, 1324, 1342, 1395, 1396, 1422, 1454, 1474, 1487, 1515, 1629, 1646, 1802, 1822, 3067, 3131, 3199, 3211, 3219, 3224, 3550, 3766, 3778
Zero-point energy: 491 kJ/mol
Entropy at 298.15 K (vibrations below 60 cm^-1 counted as 60): 530.6 J/(mol K)
Rotational constants (GHz): 0.593, 0.334, 0.294

O=C(O)CNS(=O)(=O)c1cccc(C2CC2)c1, C11H13NO4S

30
O=C(O)CNS(=O)(=O)c1cccc(C2CC2)c1 C11H13NO4S
C -1.13 -1.44 -1.38
H 0.86 -3.42 2.06
N 3.14 -0.23 0.26
H 2.93 -2.19 -0.42
C -2.29 2.95 0.52
H -2.98 -0.82 -0.50
C 1.83 -1.97 1.42
H -4.38 2.22 0.74
H -1.66 3.32 -0.28
O 2.64 1.76 -1.06
C -1.42 0.58 -0.06
H 3.91 -2.02 1.02
C 3.01 -1.65 0.52
O 1.22 -1.16 2.06
C 0.73 0.01 -0.99
H 2.89 0.35 1.05
S 2.46 0.35 -1.12
C -2.28 1.47 0.76
H -2.37 3.60 1.38
H -1.55 -2.32 -1.84
H -3.65 1.95 -0.91
C -3.49 2.12 0.14
C -0.07 0.87 -0.24
O 2.97 -0.44 -2.19
C 0.22 -1.14 -1.57
H 0.86 -1.78 -2.17
C -1.93 -0.59 -0.63
H 0.36 1.77 0.19
O 1.59 -3.29 1.44
H -2.40 1.15 1.79

Frequencies (harmonic, cm-1): 6, 23, 35, 53, 73, 108, 117, 139, 214, 221, 228, 290, 318, 323, 359, 406, 444, 466, 487, 502, 530, 538, 584, 614, 627, 650, 666, 701, 709, 789, 809, 828, 832, 849, 898, 925, 937, 946, 956, 1004, 1015, 1031, 1058, 1083, 1089, 1106, 1120, 1131, 1145, 1182, 1183, 1198, 1205, 1216, 1249, 1254, 1300, 1324, 1338, 1392, 1405, 1418, 1450, 1473, 1474, 1486, 1511, 1522, 1620, 1649, 1822, 3064, 3132, 3145, 3149, 3153, 3180, 3196, 3198, 3213, 3233, 3245, 3545, 3768
Zero-point energy: 615 kJ/mol
Entropy at 298.15 K (vibrations below 60 cm^-1 counted as 60): 536.5 J/(mol K)
Rotational constants (GHz): 0.623, 0.317, 0.270

O=C(O)CNS(=O)(=O)c1cccc(CO)c1, C9H11NO5S

27
O=C(O)CNS(=O)(=O)c1cccc(CO)c1 C9H11NO5S
H 0.51 -1.87 -3.08
H 2.76 1.10 1.97
H 2.53 -0.06 0.67
H 0.52 2.22 -0.86
N 1.31 -0.36 2.35
O -1.57 2.39 -0.86
H -1.45 -0.14 1.11
O 1.92 -2.61 1.49
C 0.59 -1.93 -0.94
H -1.34 2.44 0.08
S 0.77 -1.81 1.78
H 0.58 0.12 2.87
H 1.40 -2.63 -0.88
O 1.28 1.73 -0.50
H -1.23 -0.12 -3.16
O -0.22 -2.22 2.72
C 0.09 -1.49 -2.17
H -2.81 1.32 -2.03
C -1.02 -0.51 0.19
C 2.01 0.53 1.42
C -0.90 -0.51 -2.21
H -3.13 1.14 -0.30
C -1.45 -0.00 -1.03
C 1.04 1.50 0.78
C -2.34 1.21 -1.06
C 0.02 -1.43 0.23
O 0.13 1.99 1.40

Frequencies (harmonic, cm-1): 55, 69, 91, 114, 135, 159, 164, 176, 217, 243, 303, 313, 343, 357, 380, 437, 460, 491, 511, 546, 565, 590, 604, 629, 652, 682, 715, 729, 756, 818, 850, 885, 913, 932, 949, 978, 1007, 1016, 1029, 1032, 1110, 1120, 1131, 1184, 1199, 1210, 1221, 1251, 1268, 1325, 1342, 1347, 1387, 1395, 1428, 1446, 1463, 1480, 1490, 1511, 1517, 1627, 1648, 1777, 3052, 3071, 3124, 3145, 3180, 3181, 3203, 3221, 3546, 3583, 3718
Zero-point energy: 543 kJ/mol
Entropy at 298.15 K (vibrations below 60 cm^-1 counted as 60): 498.2 J/(mol K)
Rotational constants (GHz): 0.740, 0.448, 0.365

O=C(O)CNS(=O)(=O)c1cccc(Cl)c1, C8H8ClNO4S

23
O=C(O)CNS(=O)(=O)c1cccc(Cl)c1 C8H8ClNO4S
Cl 3.49 0.63 -2.23
O -1.03 1.88 -0.62
S -1.01 -1.79 -0.49
C 1.97 0.11 1.42
H 3.70 1.07 0.55
H 0.18 -0.95 1.97
H 2.23 0.37 2.43
C -1.60 1.47 0.53
N -2.13 -0.62 -0.76
O -1.41 -2.45 0.71
H -3.50 0.65 0.13
C 0.50 -0.95 -0.15
O -1.46 2.03 1.58
C 1.31 -0.58 -1.21
H -0.49 2.66 -0.40
C 2.46 0.15 -0.93
H -2.54 -0.30 1.25
C -2.50 0.27 0.32
H 1.06 -0.86 -2.22
O -0.87 -2.47 -1.74
C 0.82 -0.63 1.17
C 2.80 0.50 0.37
H -2.00 -0.19 -1.66

Frequencies (harmonic, cm-1): 26, 49, 51, 61, 113, 141, 190, 220, 229, 274, 319, 338, 370, 409, 440, 455, 480, 501, 540, 572, 585, 605, 629, 672, 688, 696, 805, 808, 845, 875, 914, 939, 1003, 1013, 1019, 1102, 1106, 1142, 1147, 1183, 1186, 1209, 1262, 1292, 1331, 1351, 1385, 1408, 1445, 1466, 1476, 1500, 1621, 1628, 1828, 3069, 3151, 3200, 3214, 3216, 3221, 3578, 3767
Zero-point energy: 427 kJ/mol
Entropy at 298.15 K (vibrations below 60 cm^-1 counted as 60): 499.0 J/(mol K)
Rotational constants (GHz): 0.680, 0.377, 0.314

O=C(O)CNS(=O)(=O)c1cccc(S)c1, C8H9NO4S2

24
O=C(O)CNS(=O)(=O)c1cccc(S)c1 C8H9NO4S2
H 0.76 1.46 3.40
S -3.39 0.69 0.98
H -0.10 -1.33 -2.51
C -1.69 0.38 1.32
O -1.36 0.90 -2.24
O 0.58 1.65 -1.41
C -0.97 -0.57 0.60
H -1.45 -1.19 -0.15
H 2.35 -0.16 -1.32
H -3.33 0.41 -0.33
H 0.01 2.40 -1.20
C 0.59 -0.50 -2.41
N 1.67 -0.88 -1.52
C 1.03 -0.01 1.86
H -1.62 1.85 2.87
C -0.20 0.73 -2.01
H 2.08 -0.17 2.05
C 0.39 -0.73 0.86
S 1.33 -1.78 -0.19
C -1.06 1.11 2.32
H 1.01 -0.30 -3.40
O 0.47 -2.83 -0.63
O 2.59 -2.03 0.44
C 0.29 0.90 2.61

Frequencies (harmonic, cm-1): 35, 45, 54, 81, 121, 137, 169, 195, 218, 234, 268, 320, 335, 367, 403, 436, 452, 474, 504, 541, 573, 584, 603, 627, 676, 691, 701, 804, 805, 842, 877, 912, 936, 956, 1002, 1012, 1017, 1104, 1116, 1139, 1150, 1186, 1187, 1211, 1263, 1300, 1335, 1351, 1388, 1407, 1443, 1465, 1475, 1502, 1617, 1626, 1818, 2700, 3068, 3154, 3188, 3202, 3203, 3220, 3576, 3765
Zero-point energy: 450 kJ/mol
Entropy at 298.15 K (vibrations below 60 cm^-1 counted as 60): 506.3 J/(mol K)
Rotational constants (GHz): 0.684, 0.424, 0.340

O=C(O)CNS(=O)(=O)c1ccccc1, C8H9NO4S

23
O=C(O)CNS(=O)(=O)c1ccccc1 C8H9NO4S
H -1.79 -1.32 0.05
H 2.36 -2.40 -0.90
N 1.79 -1.30 0.77
O 1.83 0.52 -1.33
C -1.56 -0.27 0.17
O 1.03 -1.01 -2.76
C 1.55 -1.75 -0.58
C -0.23 1.46 1.22
H -3.14 0.42 -1.11
H -0.78 3.48 0.74
O 1.01 -0.58 2.97
H 2.40 -0.49 0.83
C -2.03 2.05 -0.27
C -0.52 0.12 1.01
H 1.05 -0.24 -3.34
O -0.23 -2.34 1.71
C -0.99 2.43 0.58
C -2.32 0.71 -0.47
H -2.63 2.81 -0.76
H 0.64 -2.34 -0.62
C 1.49 -0.60 -1.56
H 0.57 1.74 1.89
S 0.49 -1.11 1.76

Frequencies (harmonic, cm-1): 32, 36, 61, 74, 111, 190, 220, 228, 313, 325, 360, 407, 417, 464, 501, 531, 553, 587, 620, 623, 652, 664, 702, 741, 766, 849, 864, 899, 949, 997, 1014, 1016, 1031, 1046, 1099, 1120, 1146, 1176, 1183, 1197, 1210, 1249, 1324, 1326, 1346, 1393, 1419, 1473, 1481, 1488, 1516, 1631, 1637, 1823, 3065, 3132, 3187, 3197, 3205, 3212, 3216, 3546, 3767
Zero-point energy: 452 kJ/mol
Entropy at 298.15 K (vibrations below 60 cm^-1 counted as 60): 472.5 J/(mol K)
Rotational constants (GHz): 0.725, 0.665, 0.454